Electron affinities of radicals, computed (gas phase, 298.15 K, ±3 kJ/mol)

radical: anion; electron affinity (kJ/mol)
CSc1ccc(Sc2cccc3ccncc23)c(C[O])c1: CSc1ccc(Sc2cccc3ccncc23)c(C[O-])c1; 246